Enthalpies of isomers of C7H17ClSi (calculated, isolated molecules, 298.15 K, machine-learned potential, ±0.4 kcal/mol)

isomer,ΔH relative to the lowest isomer listed (kcal/mol)
CC[C@@H](Cl)C[Si](C)(C)C,0.0
C[C@@H](Cl)CC[Si](C)(C)C,0.0